Computed enthalpies of isomers (isolated molecules, 298.15 K)

C14H19N3O (±0.3 kcal/mol)

isomer: ΔH relative to the lowest isomer listed (kcal/mol)
O=C(N[C@]12CCCC[C@H]1CCC2)c1ccncn1: 0.0
O=C(N[C@]12CCCC[C@@H]1CCC2)c1ccncn1: 0.3

C5H9NO3 (±0.19 kcal/mol)

O=[N+]([O-])[C@H]1CCC[C@@H]1O: 0.0
O=[N+]([O-])[C@H]1CCC[C@H]1O: 0.2

C12H24N2O4 (±0.3 kcal/mol)

CCO[C@H](CO)[C@H]1CC[C@@H](C(C)=O)[C@H](NO)NC1: 0.0
CCO[C@H](CO)[C@H]1CC[C@H](C(C)=O)[C@@H](NO)NC1: 0.1
CCO[C@H](CO)[C@@H]1CC[C@H](C(C)=O)[C@H](NO)NC1: 2.4
CCO[C@H](CO)[C@H]1CC[C@@H](C(C)=O)[C@@H](NO)NC1: 4.1

C6H10O2S2 (±0.5 kcal/mol)

C=CCSSCCC(=O)O: 0.0
CS/C=C/C=C/S(C)(=O)=O: 34.4
C1O[C@@H]1CSSC[C@H]1CO1: 59.1

C18H30N2OS (±0.9 kcal/mol)

C[C@H]1CC[C@H]2CC[C@@H]3CC[C@@H](NC(=O)[C@H]4CCSCN4)[C@]23C1: 0.0
CSc1cccc(CCC[C@H]2CCNCNC2)c1CCCO: 39.0
O=C(C[C@H]1CCC[C@H]2NSC[C@@H]2NC1)[C@@H]1CCC[C@@H]2CC[C@@H]21: 55.7

C9H16N2O (±0.2 kcal/mol)

C=C[C@H](N/C=C\C(N)=O)C(C)C: 0.0
C=C[C@H](N/C=C/C(N)=O)C(C)C: 5.2

C17H28N4O3 (±0.3 kcal/mol)

CNc1[nH]ncc1OC[C@]12CCCC[C@H]1[C@H]1OCCCN[C@@H]1CO2: 0.0
CNc1[nH]ncc1OC[C@]12CCCC[C@H]1[C@@H]1OCCCN[C@@H]1CO2: 3.6
CNc1[nH]ncc1OC[C@]12CCCC[C@H]1[C@H]1OCCCN[C@H]1CO2: 5.5
CNc1[nH]ncc1OC[C@]12CCCC[C@H]1[C@@H]1OCCCN[C@H]1CO2: 7.9

C12H13NO3 (±0.3 kcal/mol)

CC(=O)O[C@H]1NC(=O)[C@@H]1c1ccc(C)cc1: 0.0
CC(=O)O[C@H]1NC(=O)[C@H]1c1ccc(C)cc1: 0.4